Electron affinities of radicals, calculated (gas phase, 298.15 K, machine-learned potential, ±1.8 kJ/mol):

radical: anion; electron affinity (kJ/mol)
[NH]C(=O)NC(F)F: [NH-]C(=O)NC(F)F; 315
[NH]C(=O)NB(O)O: [NH-]C(=O)NB(O)O; 318
NC(=O)[N]B(O)O: NC(=O)[N-]B(O)O; 320
[NH]C(=O)NC(N)=O: [NH-]C(=O)NC(N)=O; 331
NC(=O)[N]C(N)=O: NC(=O)[N-]C(N)=O; 332
NC(=O)NC(=O)[N]C1CO1: NC(=O)NC(=O)[N-]C1CO1; 335
NC(=O)[N]C(F)F: NC(=O)[N-]C(F)F; 336
[NH]C(=O)NC(=O)NC1CO1: [NH-]C(=O)NC(=O)NC1CO1; 353
NC(=O)[N]C(=O)NC1CO1: NC(=O)[N-]C(=O)NC1CO1; 359
NC(=O)NB([O])O: NC(=O)NB([O-])O; 386